## Bond dissociation enthalpies of FC(F)(F)C1CC=CCC1 (computed, isolated molecules, 298.15 K, machine-learned potential, ±0.5 kcal/mol)

| bond | radicals formed | bond dissociation enthalpy (kcal/mol) |
| --- | --- | --- |
| C-H | FC(F)(F)C1C[CH]C=CC1 + [H] (hydrogen atom) | 84.3 |
| C-H | FC(F)(F)C1[CH]C=CCC1 + [H] (hydrogen atom) | 85.1 |
| C-H | FC(F)(F)[C]1CC=CCC1 + [H] (hydrogen atom) | 99.4 |
| C-H | FC(F)(F)C1[CH]CC=CC1 + [H] (hydrogen atom) | 99.9 |
| C-C | F[C](F)F + [CH]1CC=CCC1 | 100.9 |
| C-H | FC(F)(F)C1CC=[C]CC1 + [H] (hydrogen atom) | 110.0 |
| C-H | FC(F)(F)C1C[C]=CCC1 + [H] (hydrogen atom) | 110.1 |
| C-F | [F] (fluorine atom) + F[C](F)C1CC=CCC1 | 127.8 |